# Electron affinities of radicals, computed (gas phase, 298.15 K, ±2 kJ/mol)

radical: anion, electron affinity (kJ/mol)
CC(=O)NCC(=O)[CH]N: CC(=O)NCC(=O)[CH-]N, 154
[CH2]C(=O)NCC(=O)CN: [CH2-]C(=O)NCC(=O)CN, 193
CC(=O)N[CH]C(=O)CN: CC(=O)N[CH-]C(=O)CN, 193
COc1c2c(nn1C[N]c1ccccc1)CCCCC2: COc1c2c(nn1C[N-]c1ccccc1)CCCCC2, 194
N#CC1=CC[CH]S1(=O)=O: N#CC1=CC[CH-]S1(=O)=O, 238
COC(=O)[CH]S(=O)(=O)NCC(C)C: COC(=O)[CH-]S(=O)(=O)NCC(C)C, 300
CC(=O)[N]CC(=O)CN: CC(=O)[N-]CC(=O)CN, 304
COC(=O)CS(=O)(=O)[N]CC(C)C: COC(=O)CS(=O)(=O)[N-]CC(C)C, 311